## Calculated geometry (gas phase, Å, at the energy minimum)

### C=C[C@H](OC/C=C\B(O)O)[S@](C)=O, C7H13BO4S

Rotational constants (GHz): 1.095, 0.459, 0.364

26
C7H13BO4S
C 0.8337 1.4231 2.8659
C 1.4427 0.9538 1.7772
C 0.7142 0.5947 0.5276
O 1.0398 -0.6837 0.0589
C 0.2685 -1.7376 0.6525
C -1.2162 -1.5821 0.4484
C -1.8240 -1.7477 -0.7333
B -1.1406 -2.1556 -2.0948
O -1.5448 -3.3464 -2.6334
O -0.2253 -1.4238 -2.7608
S 1.1926 1.6419 -0.9036
C 0.4874 3.1684 -0.2861
O 0.2981 1.2058 -2.0117
H -0.2383 1.5719 2.8865
H 1.3872 1.6664 3.7610
H 2.5134 0.7873 1.7650
H -0.3689 0.7268 0.6273
H 0.5041 -1.8020 1.7176
H 0.6377 -2.6360 0.1630
H -1.8039 -1.3346 1.3261
H -2.9041 -1.6313 -0.7411
H -1.1055 -3.5009 -3.4730
H -0.0082 -0.5537 -2.3862
H -0.5719 3.0113 -0.0912
H 1.0157 3.4785 0.6124
H 0.6166 3.9055 -1.0741

### CO[C@H]1CS[C@@H](NN)C1, C5H12N2OS

Rotational constants (GHz): 1.809, 1.230, 0.904

21
C5H12N2OS
C -0.5124 -0.4116 -2.4485
O -0.5847 -0.8938 -1.1224
C -1.2758 -0.0170 -0.2446
C -1.5621 -0.7906 1.0351
S -0.1779 -0.5032 2.1899
C 0.6717 0.6987 1.0694
N 1.7763 0.1586 0.3114
N 2.7978 -0.4302 1.1057
C -0.4354 1.1934 0.1498
H -0.0554 -1.1963 -3.0441
H -1.5116 -0.1984 -2.8387
H 0.0989 0.4904 -2.5244
H -2.2126 0.2926 -0.7216
H -1.6588 -1.8498 0.8143
H -2.4777 -0.4330 1.5013
H 1.0564 1.4893 1.7116
H 1.4287 -0.5654 -0.3044
H 3.3444 0.3204 1.5063
H 2.3769 -0.9557 1.8714
H -0.0154 1.7101 -0.7121
H -1.0713 1.8917 0.6946

### COC(=O)[SiH2]CC(N)=O, C4H9NO3Si

Rotational constants (GHz): 2.959, 0.722, 0.625

18
C4H9NO3Si
C -2.2253 0.1961 -2.5031
O -2.0438 0.3510 -1.0849
C -0.8655 -0.0722 -0.6088
O -0.0107 -0.5616 -1.3196
Si -0.6893 0.1687 1.2861
C 0.8928 -0.6865 1.7903
C 2.1276 0.1301 1.4764
N 2.5004 0.1195 0.1709
O 2.7275 0.7508 2.3332
H -1.4603 0.7492 -3.0406
H -3.2102 0.5949 -2.7126
H -2.1663 -0.8542 -2.7746
H -1.8655 -0.4525 1.9183
H -0.6607 1.6148 1.5584
H 0.8800 -0.8609 2.8642
H 0.9258 -1.6497 1.2774
H 1.8912 -0.2650 -0.5333
H 3.2523 0.7274 -0.0978

### COc1ccc(C[C@](O)(C#N)[N+](=O)[O-])cc1, C10H10N2O4

Rotational constants (GHz): 1.322, 0.280, 0.265

26
C10H10N2O4
C -1.6551 0.9391 3.9920
O -2.2316 0.3999 2.8173
C -1.3813 0.0334 1.8265
C -1.9779 -0.5161 0.6884
C -1.1965 -0.9237 -0.3756
C 0.1963 -0.7955 -0.3342
C 1.0453 -1.2168 -1.4989
C 1.0804 -0.1591 -2.6057
O -0.1639 0.0632 -3.1375
C 2.0638 -0.5215 -3.6501
N 2.8131 -0.8519 -4.4654
N 1.6041 1.1651 -1.9949
O 0.8907 2.1437 -2.1344
O 2.6724 1.1206 -1.4269
C 0.7766 -0.2497 0.8037
C 0.0021 0.1663 1.8860
H -2.4832 1.1568 4.6574
H -0.9852 0.2204 4.4664
H -1.1090 1.8588 3.7769
H -3.0535 -0.6147 0.6647
H -1.6674 -1.3472 -1.2519
H 2.0690 -1.4190 -1.1906
H 0.6501 -2.1154 -1.9732
H -0.2995 1.0235 -3.1517
H 1.8522 -0.1427 0.8576
H 0.4881 0.5825 2.7543

### C[C@]1(S(=O)(=O)c2ccc3c(c2)OCO3)C[C@H](Cl)C[C@H](Cl)N1, C13H15Cl2NO4S

Rotational constants (GHz): 0.455, 0.152, 0.127

36
C13H15Cl2NO4S
C -1.4434 -1.7612 1.0147
C -0.0778 -1.1346 1.2520
S 0.8928 -1.2928 -0.3126
O 2.1657 -0.6535 -0.0943
O 0.8355 -2.6631 -0.7377
C 0.0107 -0.3082 -1.4778
C -0.9369 -0.9178 -2.2908
C -1.6641 -0.1680 -3.2225
C -1.3870 1.1782 -3.2803
C -0.4333 1.7794 -2.4652
C 0.2941 1.0673 -1.5463
O -0.3957 3.1192 -2.7204
C -1.1591 3.2884 -3.9120
O -1.9681 2.1207 -4.0699
C 0.6835 -1.9173 2.3300
C 1.8900 -1.1744 2.8798
Cl 2.5189 -2.0725 4.2975
C 1.5178 0.2348 3.3043
C 0.9048 0.9645 2.1261
Cl 0.3387 2.5838 2.6339
N -0.2529 0.2400 1.6483
H -2.0041 -1.2065 0.2627
H -1.9972 -1.7272 1.9505
H -1.3391 -2.7929 0.6868
H -1.0873 -1.9844 -2.2094
H -2.4004 -0.6216 -3.8675
H 1.0590 1.5204 -0.9333
H -1.7994 4.1576 -3.8096
H -0.4842 3.3728 -4.7661
H 0.9762 -2.8908 1.9377
H -0.0198 -2.0827 3.1481
H 2.7000 -1.1582 2.1582
H 0.7827 0.1956 4.1089
H 2.3948 0.7730 3.6572
H 1.6538 1.1587 1.3588
H -0.7692 0.7733 0.9605

### C[C@]1(S(=O)(=O)c2ccc3c(c2)OCO3)C[C@@H](Cl)C[C@H](Cl)N1, C13H15Cl2NO4S

Rotational constants (GHz): 0.339, 0.164, 0.151

36
C13H15Cl2NO4S
C -1.5502 0.7324 -2.9331
C -0.8549 0.3296 -1.6306
S -0.4634 1.9107 -0.7990
O -1.7298 2.4450 -0.3767
O 0.3891 2.6522 -1.6827
C 0.4610 1.5028 0.6401
C 1.8467 1.5919 0.5863
C 2.6239 1.2788 1.7073
C 1.9437 0.8775 2.8333
C 0.5556 0.7997 2.8787
C -0.2294 1.1136 1.7999
O 0.1625 0.4401 4.1378
C 1.3578 0.0085 4.7807
O 2.4560 0.5611 4.0541
C 0.4415 -0.4417 -1.8795
C 0.1469 -1.8966 -2.1962
Cl 1.6906 -2.7718 -2.4242
C -0.6326 -2.5265 -1.0606
C -1.9209 -1.7612 -0.8318
Cl -3.0918 -2.1973 -2.2197
N -1.7006 -0.3776 -0.6815
H -0.9087 1.3964 -3.5087
H -2.4874 1.2433 -2.7197
H -1.7712 -0.1566 -3.5183
H 2.3143 1.9201 -0.3302
H 3.7000 1.3549 1.6929
H -1.3068 1.0903 1.8330
H 1.4176 -1.0817 4.7413
H 1.3764 0.3819 5.7986
H 0.9891 0.0323 -2.6914
H 1.0686 -0.4203 -0.9870
H -0.3934 -2.0043 -3.1333
H -0.0379 -2.4662 -0.1464
H -0.8530 -3.5700 -1.2674
H -2.4603 -2.1328 0.0321
H -2.5490 0.1416 -0.4980